Computed forces (hartree/bohr, ±0.00018) and positions (bohr), a distorted molecule. Atoms in the order of the SMILES, hydrogens last

CN(Cc1ccc(C#N)cc1)C(=O)CCC(=O)O

Energy above the relaxed shape: 0.0105 hartree

atom Fx Fy Fz x y z
C1 0.0011 0.0002 0.0005 1.913 3.524 -1.017
N2 0.0012 0.0020 0.0016 -0.086 1.939 -0.032
C3 -0.0001 0.0005 0.0005 -1.952 1.061 -1.850
C4 0.0001 0.0001 0.0001 -1.012 -1.168 -3.353
C5 -0.0002 0.0004 0.0004 -0.551 -3.462 -2.128
C6 0.0002 -0.0003 -0.0001 0.353 -5.522 -3.464
C7 0.0002 -0.0003 -0.0002 0.809 -5.303 -6.058
C8 -0.0001 0.0001 0.0000 1.754 -7.430 -7.451
N9 -0.0001 0.0002 0.0002 2.519 -9.143 -8.577
C10 -0.0002 0.0004 0.0002 0.350 -3.027 -7.299
C11 0.0001 -0.0005 0.0002 -0.558 -0.973 -5.937
C12 -0.0056 -0.0188 -0.0020 -0.339 1.245 2.424
O13 -0.0083 -0.0015 -0.0029 -1.995 -0.217 3.116
C14 0.0084 0.0929 -0.0164 1.508 2.136 4.340
C15 -0.0049 -0.0181 0.0113 0.629 1.852 6.985
C16 -0.0012 0.0013 -0.0024 -1.764 3.281 7.528
O17 0.0004 -0.0004 0.0001 -2.549 5.040 6.316
O18 0.0006 0.0001 -0.0001 -2.933 2.414 9.612
H19 -0.0005 0.0001 -0.0002 3.498 3.602 0.280
H20 -0.0002 0.0000 0.0001 2.593 2.725 -2.791
H21 0.0000 -0.0001 -0.0001 1.242 5.444 -1.368
H22 0.0000 0.0000 0.0001 -2.404 2.625 -3.116
H23 -0.0002 -0.0001 0.0001 -3.639 0.551 -0.795
H24 0.0001 -0.0001 -0.0002 -0.922 -3.607 -0.122
H25 0.0000 0.0000 -0.0001 0.704 -7.300 -2.526
H26 0.0000 -0.0001 -0.0002 0.705 -2.875 -9.303
H27 0.0000 0.0002 -0.0001 -0.922 0.795 -6.898
H28 -0.0044 -0.0442 0.0060 1.747 4.361 3.997
H29 0.0145 -0.0135 -0.0010 3.370 1.455 4.017
H30 -0.0026 -0.0004 0.0069 0.285 -0.146 7.313
H31 0.0010 0.0001 -0.0019 2.041 2.478 8.350
H32 0.0006 -0.0001 -0.0003 -4.419 3.450 9.837